# Binding of pairs of molecules (calculated, isolated molecules, best geometry found, against the relaxed molecules far apart, ±0.4 kJ/mol)

{"pair": "C=CSC with Fc1ccccc1", "interaction_energy_kj_per_mol": -17.2}
{"pair": "C[SiH2]Br with Clc1ccccc1", "interaction_energy_kj_per_mol": -17.3}
{"pair": "COC(=O)O with O=c1cc[nH]c(=O)[nH]1", "interaction_energy_kj_per_mol": -63.5}
{"pair": "Cl with C[N+](=O)[O-]", "interaction_energy_kj_per_mol": -20.2}